Tautomeric equilibria, calculated (isolated molecules, 298.15 K, machine-learned potential, ±1.9 kJ/mol)

| tautomer A | tautomer B | ΔH (A to B) (kJ/mol) | ΔG (A to B) (kJ/mol) |
| --- | --- | --- | --- |
| Cc1ccc(N=[N+]=[N-])cc1 | C=C1C=CC(=N[NH+]=[N-])C=C1 | 237 | 240 |